## Conformers (calculated, isolated molecules, atoms numbered as in the SMILES, hydrogens last, from a machine-learned potential, ±0.1 kcal/mol)

### O=C(CCCl)/N=C/Oc1ccccc1

| conformer | shape | ΔE (kcal/mol) |
| --- | --- | --- |
| 1 | O1-C2-C3-C4 -145°; C2-C3-C4-Cl5 61°; O1-C2-N6-C7 42°; N6-C7-O8-C9 -1°; C7-O8-C9-C10 -86° | 0.00 |
| 2 | O1-C2-C3-C4 141°; C2-C3-C4-Cl5 -60°; O1-C2-N6-C7 -46°; N6-C7-O8-C9 -3°; C7-O8-C9-C10 105° | 0.03 |
| 3 | O1-C2-C3-C4 -3°; C2-C3-C4-Cl5 -180°; O1-C2-N6-C7 38°; N6-C7-O8-C9 4°; C7-O8-C9-C10 -99° | 0.44 |
| 4 | O1-C2-C3-C4 23°; C2-C3-C4-Cl5 72°; O1-C2-N6-C7 -41°; N6-C7-O8-C9 -4°; C7-O8-C9-C10 -81° | 0.52 |
| 5 | O1-C2-C3-C4 1°; C2-C3-C4-Cl5 180°; O1-C2-N6-C7 -1°; N6-C7-O8-C9 0°; C7-O8-C9-C10 -92° | 0.99 |

### CC(C)(C)[C@H]1C[C@H](c2ccccc2)CO1

| conformer | shape | ΔE (kcal/mol) |
| --- | --- | --- |
| 1 | C1-C2-C5-C6 177°; C6-C7-C8-C9 93° | 0.00 |
| 2 | C1-C2-C5-C6 59°; C6-C7-C8-C9 -87° | 0.01 |
| 3 | C1-C2-C5-C6 66°; C6-C7-C8-C9 124° | 0.12 |
| 4 | C1-C2-C5-C6 61°; C6-C7-C8-C9 -50° | 0.18 |
| 5 | C1-C2-C5-C6 -175°; C6-C7-C8-C9 -165° | 1.13 |

### C#CC[C@H]1CC[C@H](C(=O)OC)C1=O

| conformer | shape | ΔE (kcal/mol) |
| --- | --- | --- |
| 1 | C2-C3-C4-C5 -55°; C6-C7-C8-O9 -35°; C7-C8-O10-C11 175° | 0.00 |
| 2 | C2-C3-C4-C5 65°; C6-C7-C8-O9 -36°; C7-C8-O10-C11 175° | 0.15 |
| 3 | C2-C3-C4-C5 -54°; C6-C7-C8-O9 122°; C7-C8-O10-C11 -177° | 0.88 |
| 4 | C2-C3-C4-C5 65°; C6-C7-C8-O9 117°; C7-C8-O10-C11 -179° | 0.94 |
| 5 | C2-C3-C4-C5 -52°; C6-C7-C8-O9 -76°; C7-C8-O10-C11 -178° | 1.60 |

### C=C[C@H]1O[C@@]1(C=O)/N=C\c1nc(C(=O)NCOC)no1

| conformer | shape | ΔE (kcal/mol) |
| --- | --- | --- |
| 1 | C1-C2-C3-O4 155°; O4-C5-C6-O7 151°; O4-C5-N8-C9 157°; N8-C9-C10-N11 -6°; N11-C12-C13-O14 -5° | 0.00 |
| 2 | C1-C2-C3-O4 152°; O4-C5-C6-O7 156°; O4-C5-N8-C9 155°; N8-C9-C10-N11 180°; N11-C12-C13-O14 -180° | 1.13 |
| 3 | C1-C2-C3-O4 -5°; O4-C5-C6-O7 155°; O4-C5-N8-C9 155°; N8-C9-C10-N11 -10°; N11-C12-C13-O14 -1° | 2.46 |
| 4 | C1-C2-C3-O4 153°; O4-C5-C6-O7 -42°; O4-C5-N8-C9 152°; N8-C9-C10-N11 13°; N11-C12-C13-O14 -177° | 2.96 |
| 5 | C1-C2-C3-O4 163°; O4-C5-C6-O7 152°; O4-C5-N8-C9 154°; N8-C9-C10-N11 -4°; N11-C12-C13-O14 -37° | 5.07 |